# Calculated conformers (isolated molecules, atoms numbered as in the SMILES, hydrogens last, from a machine-learned potential, ±0.1 kcal/mol)

## NN[C@@H]1S[C@H](CC(=O)C2NCCCN2)[C@@H]2CCC[C@@H]2[C@@H]1F

| conformer | shape | energy above the lowest (kcal/mol) |
| --- | --- | --- |
| 1 | H22-N1-N2-C3 35°; N1-N2-C3-S4 -154°; S4-C5-C6-C7 175°; C5-C6-C7-O8 116°; C6-C7-C9-N10 -32° | 0.00 |
| 2 | H22-N1-N2-C3 35°; N1-N2-C3-S4 -153°; S4-C5-C6-C7 69°; C5-C6-C7-O8 18°; C6-C7-C9-N10 -37° | 0.33 |
| 3 | H22-N1-N2-C3 84°; N1-N2-C3-S4 -67°; S4-C5-C6-C7 75°; C5-C6-C7-O8 26°; C6-C7-C9-N10 -153° | 0.76 |
| 4 | H22-N1-N2-C3 147°; N1-N2-C3-S4 -176°; S4-C5-C6-C7 68°; C5-C6-C7-O8 63°; C6-C7-C9-N10 167°; hydrogen bond N10-H···O8 2.17 Å | 2.18 |
| 5 | H22-N1-N2-C3 34°; N1-N2-C3-S4 -154°; S4-C5-C6-C7 70°; C5-C6-C7-O8 36°; C6-C7-C9-N10 -157° | 2.61 |

## NN[C@@H]1S[C@@H](NC(=O)c2cc([N+](=O)[O-])co2)C[C@H]1C/C=N\O

| conformer | shape | energy above the lowest (kcal/mol) |
| --- | --- | --- |
| 1 | H23-N1-N2-C3 -152°; N1-N2-C3-S4 -165°; S4-C5-N6-C7 -168°; C5-N6-C7-O8 6°; N6-C7-C9-C10 175° | 0.00 |
| 2 | H23-N1-N2-C3 -79°; N1-N2-C3-S4 -59°; S4-C5-N6-C7 -114°; C5-N6-C7-O8 -6°; N6-C7-C9-C10 179° | 0.26 |
| 3 | H23-N1-N2-C3 -85°; N1-N2-C3-S4 -161°; S4-C5-N6-C7 -158°; C5-N6-C7-O8 -6°; N6-C7-C9-C10 -179° | 1.33 |
| 4 | H23-N1-N2-C3 -82°; N1-N2-C3-S4 -62°; S4-C5-N6-C7 60°; C5-N6-C7-O8 9°; N6-C7-C9-C10 -178° | 1.80 |
| 5 | H23-N1-N2-C3 31°; N1-N2-C3-S4 -159°; S4-C5-N6-C7 -162°; C5-N6-C7-O8 -5°; N6-C7-C9-C10 9° | 3.56 |

## NN[C@@H]1S[C@H](NC(=O)c2cc([N+](=O)[O-])co2)C[C@@H]1C/C=N\O

| conformer | shape | energy above the lowest (kcal/mol) |
| --- | --- | --- |
| 1 | H23-N1-N2-C3 -83°; N1-N2-C3-S4 48°; S4-C5-N6-C7 89°; C5-N6-C7-O8 7°; N6-C7-C9-C10 -177° | 0.00 |
| 2 | H23-N1-N2-C3 77°; N1-N2-C3-S4 -69°; S4-C5-N6-C7 92°; C5-N6-C7-O8 12°; N6-C7-C9-C10 -179° | 2.05 |
| 3 | H23-N1-N2-C3 92°; N1-N2-C3-S4 -152°; S4-C5-N6-C7 86°; C5-N6-C7-O8 7°; N6-C7-C9-C10 -180° | 2.79 |
| 4 | H23-N1-N2-C3 37°; N1-N2-C3-S4 -61°; S4-C5-N6-C7 166°; C5-N6-C7-O8 4°; N6-C7-C9-C10 -178° | 3.43 |
| 5 | H23-N1-N2-C3 34°; N1-N2-C3-S4 -158°; S4-C5-N6-C7 160°; C5-N6-C7-O8 4°; N6-C7-C9-C10 179° | 3.94 |